**Computed vibrations (isolated molecules, harmonic)**

CN(C)[C@H]1CC[C@H]2O[C@H]3CCNCC[C@@H]3[C@@]2([Si](C)(C)C)C1, C17H34N2OSi:

Frequencies (harmonic, cm-1): 33, 56, 57, 65, 82, 112, 127, 137, 153, 163, 181, 191, 203, 212, 227, 232, 236, 249, 257, 259, 262, 267, 280, 292, 333, 344, 354, 388, 402, 418, 434, 454, 492, 512, 535, 540, 571, 635, 651, 673, 684, 692, 700, 750, 764, 772, 772, 793, 829, 847, 855, 860, 868, 874, 887, 908, 918, 934, 943, 961, 975, 1017, 1033, 1044, 1064, 1068, 1070, 1084, 1104, 1114, 1119, 1133, 1145, 1148, 1165, 1168, 1189, 1190, 1201, 1222, 1226, 1243, 1262, 1265, 1285, 1288, 1295, 1299, 1310, 1314, 1324, 1330, 1350, 1352, 1370, 1372, 1380, 1383, 1385, 1393, 1397, 1406, 1421, 1427, 1435, 1444, 1461, 1463, 1465, 1471, 1471, 1473, 1480, 1483, 1485, 1488, 1488, 1490, 1497, 1500, 1505, 1506, 1512, 1513, 1524, 2934, 2941, 2944, 2958, 2959, 2969, 3018, 3020, 3025, 3028, 3034, 3039, 3041, 3052, 3056, 3065, 3066, 3073, 3077, 3080, 3083, 3084, 3092, 3094, 3098, 3102, 3103, 3110, 3114, 3119, 3125, 3130, 3130, 3561
Zero-point energy: 312.3 kcal/mol
Entropy at 298.15 K (vibrations below 60 cm^-1 counted as 60): 656.3 J/(mol K)
Rotational constants (GHz): 0.376, 0.227, 0.178

FC(F)c1ccc(-c2ccco2)cc1, C11H8F2O:

Frequencies (harmonic, cm-1): 23, 38, 59, 111, 163, 210, 250, 316, 406, 420, 442, 489, 504, 577, 604, 642, 672, 688, 748, 749, 814, 832, 854, 882, 899, 900, 921, 979, 993, 1030, 1038, 1065, 1104, 1110, 1114, 1144, 1192, 1206, 1255, 1261, 1315, 1316, 1339, 1395, 1405, 1414, 1451, 1524, 1560, 1616, 1637, 1669, 3083, 3192, 3200, 3211, 3217, 3260, 3271, 3294
Zero-point energy: 103.0 kcal/mol
Entropy at 298.15 K (vibrations below 60 cm^-1 counted as 60): 444.6 J/(mol K)
Rotational constants (GHz): 2.584, 0.295, 0.267

C=CO[C@H](/C=C/CC#N)[C@H]1CO1, C9H11NO2:

Frequencies (harmonic, cm-1): 36, 60, 76, 93, 111, 152, 171, 197, 245, 255, 340, 350, 358, 414, 479, 575, 619, 707, 733, 783, 839, 855, 874, 885, 930, 969, 974, 989, 991, 1001, 1057, 1087, 1116, 1161, 1163, 1198, 1238, 1241, 1282, 1288, 1293, 1338, 1356, 1365, 1370, 1442, 1458, 1473, 1537, 1680, 1732, 2302, 3029, 3052, 3089, 3113, 3146, 3156, 3179, 3185, 3208, 3210, 3274
Zero-point energy: 115.6 kcal/mol
Entropy at 298.15 K (vibrations below 60 cm^-1 counted as 60): 467.7 J/(mol K)
Rotational constants (GHz): 1.125, 0.604, 0.438